Reaction thermochemistry, calculated (isolated molecules, 298.15 K, from a machine-learned potential, ±0.02 eV):

| reaction | type | reaction enthalpy (eV) | Gibbs energy of reaction (eV) |
| --- | --- | --- | --- |
| C=CC(=N)COC(C)=O + C=CC=C -> CC(=O)OCC(=N)C1CC=CCC1 | Diels-Alder reaction with 1,3-butadiene | -1.659 | -1.006 |
| C=CC(=N)COC(C)=O + Cl -> CC(=O)OCC(=N)C(C)Cl | addition of hydrogen chloride to the C=C bond | -0.628 | -0.151 |
| C=CC(C)=N + Cl -> CC(=N)CCCl | addition of hydrogen chloride to the C=C bond | -0.584 | -0.158 |
| C=CC(C)=N + C -> C=CC=N + CC | exchange of groups with methane | 0.309 | 0.274 |